# Proton affinities (computed, isolated molecules, 298.15 K, ±0.5 kcal/mol)

## CS(=O)(=O)C1C=CCC=C1

| ion formed | atom | proton affinity (kcal/mol) |
| --- | --- | --- |
| CS(=O)(=[OH+])C1C=CCC=C1 | O | 198.4 |

## CS(=O)C1C=CC(CC#N)C=C1

| ion formed | atom | proton affinity (kcal/mol) |
| --- | --- | --- |
| CS(=[OH+])C1C=CC(CC#N)C=C1 | O | 223.7 |

## CS(=O)C1C=CCC=C1

| ion formed | atom | proton affinity (kcal/mol) |
| --- | --- | --- |
| CS(=[OH+])C1C=CCC=C1 | O | 217.9 |

## CSC1C=CC(c2ccc(Cl)cc2)C=C1

| ion formed | atom | proton affinity (kcal/mol) |
| --- | --- | --- |
| C[SH+]C1C=CC(c2ccc(Cl)cc2)C=C1 | S | 204.6 |

## ClCC1C=CC(C2CO2)C=C1

| ion formed | atom | proton affinity (kcal/mol) |
| --- | --- | --- |
| ClCC1C=CC(C2C[OH+]2)C=C1 | O | 205.9 |